## Bonds broken and formed, computed (gas phase, 298.15 K, bond dissociation enthalpies in kcal/mol, machine-learned potential, ±0.6 kcal/mol)

CC(CCC(C)(C)C)S(C)(=O)=O + C → CC(C)(C)C + CCC(C)S(C)(=O)=O: ΔH 1.7 kcal/mol
  broken: C-C in CC(CCC(C)(C)C)S(C)(=O)=O 86.1, C-H in C 104.7
  formed: C-C in CC(C)(C)C 87.6, C-H in CCC(C)S(C)(=O)=O 101.5